Bond dissociation enthalpy by substituent (computed, isolated molecules, 298.15 K, machine-learned potential, ±1.9 kJ/mol)

| substituent | molecule | product | bond dissociation enthalpy (kJ/mol) |
| --- | --- | --- | --- |
| fluoro | CS(=O)(=O)CC(=O)OCF | CS(=O)(=O)C[C]=O + [O]CF | 400.2 |
| acetoxy | CC(=O)OCOC(=O)CS(C)(=O)=O | CC(=O)OC[O] + CS(=O)(=O)C[C]=O | 418.8 |
| cyanomethyl | CS(=O)(=O)CC(=O)OCCC#N | CS(=O)(=O)C[C]=O + N#CCC[O] | 427.8 |
| carboxy | CS(=O)(=O)CC(=O)OCC(=O)O | CS(=O)(=O)C[C]=O + [O]CC(=O)O | 429.7 |
| aminomethyl | CS(=O)(=O)CC(=O)OCCN | CS(=O)(=O)C[C]=O + NCC[O] | 432.4 |

| substituent | molecule | product | bond dissociation enthalpy (kJ/mol) |
| --- | --- | --- | --- |
| 4-cyanophenyl | N#Cc1ccc(CCN)cc1 | [CH2]c1ccc(C#N)cc1 + [CH2]N | 294.9 |
| cyano | N#CCCN | [CH2]C#N + [CH2]N | 321.0 |
| cyclopropyl | NCCC1CC1 | [CH2]N + [CH2]C1CC1 | 332.0 |
| allyl | C=CCCCN | [CH2]CC=C + [CH2]N | 343.9 |
| 2-oxopropyl | CC(=O)CCCN | [CH2]CC(C)=O + [CH2]N | 349.2 |